Computed reaction enthalpies from bond strengths (gas phase, 298.15 K, bond dissociation enthalpies in kcal/mol, from a machine-learned potential, ±0.5 kcal/mol):

C=CN(C)CC(F)(F)F + OO → O + C=C(O)N(C)CC(F)(F)F; broken H-C in C=CN(C)CC(F)(F)F 107.8, O-O in OO 50.1; formed H-O in O 118.6, C-O in C=C(O)N(C)CC(F)(F)F 108.9; ΔH 157.9 - 227.5 = -69.6 kcal/mol